Bond lengths and angles of CN(Cc1ccccc1)C(=O)CC#N (computed, isolated molecules, atoms numbered as in the SMILES, hydrogens last)

{"bond": "C1-N2", "length_angstrom": 1.450}
{"bond": "N2-C3", "length_angstrom": 1.460}
{"bond": "C3-C4", "length_angstrom": 1.506}
{"bond": "C4:C5", "length_angstrom": 1.392}
{"bond": "C5:C6", "length_angstrom": 1.393}
{"bond": "C6:C7", "length_angstrom": 1.389}
{"bond": "C7:C8", "length_angstrom": 1.393}
{"bond": "C8:C9", "length_angstrom": 1.388}
{"bond": "N2-C10", "length_angstrom": 1.352}
{"bond": "C10=O11", "length_angstrom": 1.220}
{"bond": "C10-C12", "length_angstrom": 1.532}
{"bond": "C12-C13", "length_angstrom": 1.460}
{"bond": "C13#N14", "length_angstrom": 1.156}
{"bond": "C9:C4", "length_angstrom": 1.397}

{"angle": "C1-N2-C3", "value_degrees": 115.8}
{"angle": "C1-N2-C10", "value_degrees": 125.7}
{"angle": "C3-N2-C10", "value_degrees": 118.5}
{"angle": "N2-C3-C4", "value_degrees": 112.1}
{"angle": "C3-C4-C5", "value_degrees": 121.0}
{"angle": "C3-C4-C9", "value_degrees": 119.7}
{"angle": "C5-C4-C9", "value_degrees": 119.3}
{"angle": "C4-C5-C6", "value_degrees": 120.6}
{"angle": "C5-C6-C7", "value_degrees": 119.9}
{"angle": "C6-C7-C8", "value_degrees": 119.8}
{"angle": "C7-C8-C9", "value_degrees": 120.2}
{"angle": "C8-C9-C4", "value_degrees": 120.2}
{"angle": "N2-C10-O11", "value_degrees": 123.5}
{"angle": "N2-C10-C12", "value_degrees": 117.5}